Vibrations of O=S(=O)(Nc1cccnc1)c1ncno1, C7H6N4O3S, computed (isolated molecules, harmonic):

Harmonic vibrations (cm^-1): 25, 35, 60, 114, 140, 151, 234, 283, 304, 349, 391, 399, 415, 489, 544, 551, 619, 645, 650, 670, 722, 737, 812, 854, 894, 920, 932, 936, 968, 974, 1005, 1007, 1042, 1063, 1136, 1170, 1211, 1215, 1244, 1252, 1278, 1301, 1345, 1394, 1458, 1478, 1487, 1518, 1587, 1630, 1638, 3170, 3184, 3210, 3227, 3278, 3566
Zero-point energy: 89.9 kcal/mol
Entropy at 298.15 K (vibrations below 60 cm^-1 counted as 60): 463.4 J/(mol K)
Rotational constants (GHz): 0.886, 0.451, 0.361